Proton affinities, calculated (isolated molecules, 298.15 K, ±0.5 kcal/mol)

NCCCCCCC=O:

{"ion_formed": "[NH3+]CCCCCCC=O", "atom": "N", "proton_affinity_kcal_per_mol": 235.2}

NC1CCCC1CO:

{"ion_formed": "[NH3+]C1CCCC1CO", "atom": "N", "proton_affinity_kcal_per_mol": 229.5}

CP(C)OC1CCSC1:

{"ion_formed": "C[PH+](C)OC1CCSC1", "atom": "P", "proton_affinity_kcal_per_mol": 229.7}
{"ion_formed": "CP(C)OC1CC[SH+]C1", "atom": "S", "proton_affinity_kcal_per_mol": 207.0}
{"ion_formed": "CP(C)[OH+]C1CCSC1", "atom": "O", "proton_affinity_kcal_per_mol": 202.8}

C#Cc1nnon1:

{"ion_formed": "C#Cc1non[nH+]1", "atom": "N", "proton_affinity_kcal_per_mol": 176.3}
{"ion_formed": "C#Cc1nno[nH+]1", "atom": "N", "proton_affinity_kcal_per_mol": 173.9}
{"ion_formed": "C#Cc1n[nH+]on1", "atom": "N", "proton_affinity_kcal_per_mol": 166.1}

CN1CCN(F)CC1:

{"ion_formed": "C[NH+]1CCN(F)CC1", "atom": "N", "proton_affinity_kcal_per_mol": 223.1}
{"ion_formed": "CN1CC[NH+](F)CC1", "atom": "N", "proton_affinity_kcal_per_mol": 210.6}

C#Cc1cc(CO)no1:

{"ion_formed": "C#Cc1cc(CO)[nH+]o1", "atom": "N", "proton_affinity_kcal_per_mol": 210.5}
{"ion_formed": "C#Cc1cc(C[OH2+])no1", "atom": "O", "proton_affinity_kcal_per_mol": 188.7}

Brc1ccon1:

{"ion_formed": "Brc1cco[nH+]1", "atom": "N", "proton_affinity_kcal_per_mol": 199.3}

CSCC(C)NC(C)=O:

{"ion_formed": "CSCC(C)NC(C)=[OH+]", "atom": "O", "proton_affinity_kcal_per_mol": 218.2}
{"ion_formed": "C[SH+]CC(C)NC(C)=O", "atom": "S", "proton_affinity_kcal_per_mol": 205.8}